Calculated acidities (isolated molecules, 298.15 K, ±0.5 kcal/mol)

CSC(C)CS(C)(=O)=O

ion formed,atom,deprotonation enthalpy (kcal/mol)
CSC(C)[CH-]S(C)(=O)=O,C,358.8
[CH2-]S(=O)(=O)CC(C)SC,C,362.0

CC(=O)c1cc2cccc(F)c2[nH]1

ion formed,atom,deprotonation enthalpy (kcal/mol)
CC(=O)c1cc2cccc(F)c2[n-]1,N,338.4
[CH2-]C(=O)c1cc2cccc(F)c2[nH]1,C,353.8